## Computed acidities of CCNS(=O)(=O)CF (isolated molecules, 298.15 K, ±1.9 kJ/mol)

ion formed          atom  deprotonation enthalpy (kJ/mol)
CC[N-]S(=O)(=O)CF   N     1430
CCNS(=O)(=O)[CH-]F  C     1535